**Computed bonds broken and formed (gas phase, 298.15 K, bond dissociation enthalpies in kcal/mol, ±0.5 kcal/mol)**

C=Cc1c[nH]c(C(C)C)n1 + C → CC + C=Cc1c[nH]c(CC)n1: ΔH 4.4 kcal/mol
  broken: C-C in C=Cc1c[nH]c(C(C)C)n1 76.2, C-H in C 104.7
  formed: C-C in CC 90.0, C-H in C=Cc1c[nH]c(CC)n1 86.5